Calculated conformers (isolated molecules, atoms numbered as in the SMILES, hydrogens last, machine-learned potential, ±0.4 kJ/mol)

O=C(Nc1nnns1)c1nnno1

conformer,shape,energy above the lowest (kJ/mol)
1,O1-C2-N3-C4 0°; C2-N3-C4-N5 180°; O1-C2-C9-N10 180°,0.0
2,O1-C2-N3-C4 0°; C2-N3-C4-N5 -180°; O1-C2-C9-N10 0°,12.1

14
O=C(Nc1nnns1)c1nnno1 conformer 1, 0.0 kJ/mol
O -1.3850 -0.0174 1.1971
C -0.4082 0.3616 0.5950
N 0.2060 -0.3355 -0.3999
C -0.2501 -1.5649 -0.8168
N 0.3583 -2.2092 -1.7788
N -0.2635 -3.3899 -2.0206
N -1.2825 -3.6423 -1.2963
S -1.5939 -2.4043 -0.1992
C 0.2615 1.6645 0.8729
N 1.3129 2.1172 0.2669
N 1.5384 3.3327 0.8751
N 0.6923 3.5719 1.7611
O -0.2058 2.4665 1.8040
H 1.0195 0.0490 -0.8605

14
O=C(Nc1nnns1)c1nnno1 conformer 2, 12.1 kJ/mol
O 1.3944 1.1991 0.1198
C 0.4466 0.6086 -0.3379
N -0.2227 -0.3815 0.3211
C 0.1486 -0.7908 1.5830
N -0.5082 -1.7461 2.1881
N 0.0295 -1.9850 3.4103
N 1.0324 -1.2638 3.7277
S 1.4338 -0.1745 2.5087
C -0.0993 0.9072 -1.6956
N 0.3534 1.7890 -2.5255
N -0.4899 1.6656 -3.6114
N -1.3627 0.7938 -3.4455
O -1.1474 0.2335 -2.1436
H -1.0084 -0.8550 -0.0993

O=C(Nc1nnoc1C(=O)Oc1cnns1)c1ccccc1Cl

conformer,shape,energy above the lowest (kJ/mol)
1,O1-C2-N3-C4 7°; C2-N3-C4-N5 138°; O7-C8-C9-O10 -33°; C8-C9-O11-C12 169°; C9-O11-C12-C13 -172°,0.0
2,O1-C2-N3-C4 0°; C2-N3-C4-N5 -137°; O7-C8-C9-O10 29°; C8-C9-O11-C12 -171°; C9-O11-C12-C13 173°,2.7
3,O1-C2-N3-C4 -172°; C2-N3-C4-N5 24°; O7-C8-C9-O10 175°; C8-C9-O11-C12 180°; C9-O11-C12-C13 -180°,7.3
4,O1-C2-N3-C4 -8°; C2-N3-C4-N5 -137°; O7-C8-C9-O10 32°; C8-C9-O11-C12 -167°; C9-O11-C12-C13 -10°,8.8
5,O1-C2-N3-C4 7°; C2-N3-C4-N5 137°; O7-C8-C9-O10 150°; C8-C9-O11-C12 177°; C9-O11-C12-C13 6°,12.8

O=C(Nc1nnon1)[C@@H](O)C[C@@H]1CCC[C@H]2S[C@@]2(NC(F)(F)F)N1

conformer,shape,energy above the lowest (kJ/mol)
1,O1-C2-N3-C4 -4°; C2-N3-C4-N5 34°; O1-C2-C9-O10 171°; C2-C9-O10-H27 154°; C2-C9-C11-C12 174°; hydrogen bond N3-H···O10 2.02 Å; hydrogen bond O10-H···N24 1.86 Å,0.0
2,O1-C2-N3-C4 17°; C2-N3-C4-N5 -168°; O1-C2-C9-O10 -159°; C2-C9-O10-H27 65°; C2-C9-C11-C12 -75°,1.2
3,O1-C2-N3-C4 -2°; C2-N3-C4-N5 -176°; O1-C2-C9-O10 178°; C2-C9-O10-H27 153°; C2-C9-C11-C12 173°; hydrogen bond N3-H···O10 2.01 Å; hydrogen bond O10-H···N24 1.87 Å,2.8
4,O1-C2-N3-C4 -1°; C2-N3-C4-N5 -180°; O1-C2-C9-O10 173°; C2-C9-O10-H27 140°; C2-C9-C11-C12 175°; hydrogen bond N3-H···O10 2.03 Å; hydrogen bond O10-H···N24 1.93 Å,12.3
5,O1-C2-N3-C4 0°; C2-N3-C4-N5 -172°; O1-C2-C9-O10 146°; C2-C9-O10-H27 -80°; C2-C9-C11-C12 47°,17.3

O=C(Nc1nnon1)C1(S(=O)(=O)NC2CC2)NCCCN1

conformer,shape,energy above the lowest (kJ/mol)
1,O1-C2-N3-C4 3°; C2-N3-C4-N5 -28°; O1-C2-C9-S10 53°; C2-C9-S10-O11 59°; C9-S10-N13-C14 -75°; C2 on C9 equatorial; S10 on C9 axial; hydrogen bond N3-H···N21 2.08 Å; hydrogen bond N13-H···O1 2.28 Å,0.0
2,O1-C2-N3-C4 -4°; C2-N3-C4-N5 -178°; O1-C2-C9-S10 99°; C2-C9-S10-O11 64°; C9-S10-N13-C14 -157°; C2 on C9 axial; S10 on C9 equatorial,5.8
3,O1-C2-N3-C4 -9°; C2-N3-C4-N5 1°; O1-C2-C9-S10 91°; C2-C9-S10-O11 158°; C9-S10-N13-C14 71°; C2 on C9 axial; S10 on C9 equatorial; hydrogen bond N21-H···O11 2.17 Å,7.3
4,O1-C2-N3-C4 -4°; C2-N3-C4-N5 -166°; O1-C2-C9-S10 127°; C2-C9-S10-O11 -59°; C9-S10-N13-C14 -76°; C2 on C9 axial; S10 on C9 equatorial; hydrogen bond N3-H···O12 2.02 Å,10.6
5,O1-C2-N3-C4 -1°; C2-N3-C4-N5 177°; O1-C2-C9-S10 59°; C2-C9-S10-O11 54°; C9-S10-N13-C14 -73°; hydrogen bond N3-H···N17 2.08 Å,13.1

O=C(Nc1nnon1)[C@@H]1CCC[C@@H](O[C@@H](CO)c2csnn2)NC1

conformer,shape,energy above the lowest (kJ/mol)
1,O1-C2-N3-C4 -3°; C2-N3-C4-N5 -177°; O1-C2-C9-C10 90°; C12-C13-O14-C15 -149°; C13-O14-C15-C16 -83°; hydrogen bond O17-H···N23 1.84 Å,0.0
2,O1-C2-N3-C4 176°; C2-N3-C4-N5 -173°; O1-C2-C9-C10 99°; C12-C13-O14-C15 171°; C13-O14-C15-C16 67°,2.3
3,O1-C2-N3-C4 173°; C2-N3-C4-N5 25°; O1-C2-C9-C10 96°; C12-C13-O14-C15 -169°; C13-O14-C15-C16 81°,3.6
4,O1-C2-N3-C4 3°; C2-N3-C4-N5 -49°; O1-C2-C9-C10 73°; C12-C13-O14-C15 -148°; C13-O14-C15-C16 -51°; hydrogen bond O17-H···N23 2.00 Å,12.1
5,O1-C2-N3-C4 0°; C2-N3-C4-N5 -42°; O1-C2-C9-C10 95°; C12-C13-O14-C15 -164°; C13-O14-C15-C16 145°,12.6

O=C(Nc1nnon1)[C@@H]1CCC[C@@H](O[C@H](CO)c2csnn2)NC1

conformer,shape,energy above the lowest (kJ/mol)
1,O1-C2-N3-C4 -2°; C2-N3-C4-N5 -175°; O1-C2-C9-C10 -89°; C12-C13-O14-C15 -154°; C13-O14-C15-C16 -174°; hydrogen bond N3-H···N23 1.91 Å,0.0
2,O1-C2-N3-C4 6°; C2-N3-C4-N5 -51°; O1-C2-C9-C10 -11°; C12-C13-O14-C15 -142°; C13-O14-C15-C16 -53°; hydrogen bond N23-H···O17 2.18 Å,11.9
3,O1-C2-N3-C4 -166°; C2-N3-C4-N5 13°; O1-C2-C9-C10 8°; C12-C13-O14-C15 -111°; C13-O14-C15-C16 69°; hydrogen bond O17-H···N22 2.11 Å,14.4
4,O1-C2-N3-C4 -163°; C2-N3-C4-N5 3°; O1-C2-C9-C10 9°; C12-C13-O14-C15 -89°; C13-O14-C15-C16 -105°,15.4
5,O1-C2-N3-C4 1°; C2-N3-C4-N5 -177°; O1-C2-C9-C10 23°; C12-C13-O14-C15 51°; C13-O14-C15-C16 -170°; hydrogen bond N23-H···N22 2.30 Å,21.2